Computed vibrations of CC(C)(C)COCCc1ccccc1, C13H20O (gas phase, harmonic):

Vibrational wavenumbers, cm⁻¹: 19, 25, 36, 80, 118, 149, 164, 218, 229, 262, 266, 292, 329, 334, 350, 388, 411, 412, 468, 510, 519, 591, 629, 710, 764, 775, 786, 857, 876, 926, 944, 948, 956, 960, 965, 985, 998, 1003, 1020, 1035, 1051, 1065, 1086, 1094, 1112, 1172, 1174, 1199, 1223, 1234, 1241, 1262, 1278, 1308, 1326, 1335, 1363, 1372, 1388, 1400, 1401, 1422, 1448, 1482, 1484, 1488, 1492, 1495, 1501, 1511, 1514, 1527, 1530, 1535, 1633, 1654, 2958, 2974, 2997, 3010, 3024, 3026, 3030, 3049, 3096, 3098, 3099, 3100, 3106, 3120, 3124, 3163, 3175, 3185, 3193, 3205
Zero-point energy: 794.6 kJ/mol
Entropy at 298.15 K (vibrations below 60 cm^-1 counted as 60): 505.4 J/(mol K)
Rotational constants (GHz): 1.232, 0.353, 0.315